Vibrations (calculated, isolated molecules, harmonic)

**CN(c1ncn[nH]1)[C@@]1(/C=N/O)CCN[C@H]1/C=N\O, C9H15N7O2**

Vibrational wavenumbers, cm⁻¹: 34, 55, 63, 86, 107, 118, 136, 144, 167, 203, 222, 230, 245, 284, 303, 340, 343, 380, 404, 415, 447, 467, 510, 536, 597, 641, 657, 669, 724, 738, 773, 779, 796, 832, 879, 889, 902, 909, 940, 955, 973, 981, 1004, 1008, 1028, 1070, 1106, 1126, 1133, 1147, 1156, 1164, 1195, 1212, 1241, 1257, 1267, 1291, 1306, 1315, 1323, 1333, 1337, 1364, 1385, 1402, 1439, 1447, 1470, 1472, 1494, 1505, 1512, 1525, 1533, 1603, 1691, 1715, 3028, 3060, 3074, 3109, 3118, 3131, 3133, 3143, 3175, 3184, 3269, 3509, 3553, 3838, 3839
Zero-point energy: 7.291 eV
Entropy at 298.15 K (vibrations below 60 cm^-1 counted as 60): 547.1 J/(mol K)
Rotational constants (GHz): 0.506, 0.419, 0.299

**CN(c1ncn[nH]1)[C@@]1(/C=N\O)CCN[C@@H]1/C=N\O, C9H15N7O2**

Vibrational wavenumbers, cm⁻¹: 31, 51, 80, 91, 111, 114, 142, 176, 182, 200, 214, 228, 238, 280, 299, 322, 376, 397, 417, 429, 466, 481, 545, 564, 592, 611, 623, 692, 701, 709, 770, 779, 796, 849, 876, 895, 901, 905, 912, 923, 954, 972, 982, 1017, 1052, 1080, 1111, 1115, 1121, 1146, 1152, 1192, 1202, 1213, 1236, 1260, 1268, 1295, 1304, 1313, 1335, 1344, 1355, 1375, 1380, 1392, 1411, 1446, 1454, 1468, 1493, 1514, 1525, 1530, 1550, 1622, 1702, 1706, 3019, 3050, 3084, 3093, 3098, 3145, 3167, 3170, 3171, 3187, 3268, 3548, 3575, 3829, 3842
Zero-point energy: 7.303 eV
Entropy at 298.15 K (vibrations below 60 cm^-1 counted as 60): 541.4 J/(mol K)
Rotational constants (GHz): 0.708, 0.325, 0.299

**CN(c1ncn[nH]1)[C@@H]1C[C@@H](O)CS[C@@H](C=O)[C@H]1Br, C10H15BrN4O2S**

Vibrational wavenumbers, cm⁻¹: 45, 54, 93, 98, 121, 127, 141, 151, 158, 182, 190, 205, 221, 236, 279, 299, 334, 352, 380, 404, 413, 444, 456, 546, 578, 610, 642, 670, 706, 714, 728, 758, 768, 804, 848, 882, 903, 905, 926, 968, 980, 992, 1005, 1057, 1065, 1091, 1106, 1110, 1152, 1163, 1178, 1198, 1210, 1219, 1242, 1258, 1278, 1286, 1299, 1306, 1329, 1336, 1366, 1377, 1392, 1405, 1425, 1441, 1449, 1457, 1468, 1470, 1487, 1511, 1516, 1549, 1629, 1754, 2991, 3000, 3051, 3062, 3076, 3079, 3098, 3100, 3106, 3116, 3122, 3169, 3268, 3550, 3720
Zero-point energy: 7.154 eV
Entropy at 298.15 K (vibrations below 60 cm^-1 counted as 60): 558.8 J/(mol K)
Rotational constants (GHz): 0.406, 0.272, 0.199

**CN(c1ncn[nH]1)[C@@H]1C[C@@H](O)CS[C@H](C=O)[C@@H]1Br, C10H15BrN4O2S**

Vibrational wavenumbers, cm⁻¹: 35, 38, 48, 54, 64, 94, 107, 149, 161, 178, 192, 204, 230, 265, 284, 310, 322, 367, 382, 396, 406, 446, 453, 473, 506, 532, 578, 631, 660, 673, 721, 755, 772, 796, 842, 878, 907, 914, 944, 970, 973, 996, 1046, 1055, 1079, 1097, 1102, 1108, 1142, 1153, 1174, 1195, 1216, 1224, 1236, 1247, 1255, 1270, 1298, 1303, 1317, 1333, 1341, 1347, 1376, 1398, 1404, 1423, 1431, 1451, 1457, 1469, 1486, 1504, 1517, 1555, 1628, 1772, 2972, 3010, 3044, 3057, 3058, 3070, 3071, 3085, 3107, 3108, 3136, 3164, 3272, 3698, 3725
Zero-point energy: 7.110 eV
Entropy at 298.15 K (vibrations below 60 cm^-1 counted as 60): 578.4 J/(mol K)
Rotational constants (GHz): 0.385, 0.240, 0.227

**CN(c1ncn[nH]1)[C@@H]1C[C@@H](O)CS[C@H](C=O)[C@H]1Br, C10H15BrN4O2S**

Vibrational wavenumbers, cm⁻¹: 36, 52, 69, 72, 92, 103, 129, 146, 157, 178, 184, 198, 224, 269, 279, 295, 320, 328, 351, 403, 431, 431, 443, 470, 534, 595, 614, 668, 672, 711, 738, 754, 761, 767, 854, 898, 904, 911, 944, 974, 976, 992, 1040, 1058, 1063, 1101, 1114, 1137, 1142, 1147, 1172, 1178, 1191, 1209, 1230, 1235, 1250, 1266, 1286, 1302, 1326, 1346, 1349, 1382, 1392, 1394, 1408, 1424, 1455, 1471, 1471, 1481, 1485, 1502, 1513, 1560, 1637, 1776, 2974, 3011, 3044, 3055, 3057, 3062, 3077, 3097, 3100, 3118, 3125, 3157, 3274, 3563, 3698
Zero-point energy: 7.119 eV
Entropy at 298.15 K (vibrations below 60 cm^-1 counted as 60): 572.1 J/(mol K)
Rotational constants (GHz): 0.427, 0.254, 0.178

**CN(c1ncn[nH]1)[C@@H]1CO[C@@H]2COCC[C@@H]2C1, C11H18N4O2**

Vibrational wavenumbers, cm⁻¹: 32, 48, 65, 106, 151, 163, 186, 214, 235, 251, 302, 316, 327, 359, 395, 418, 421, 460, 470, 491, 523, 582, 638, 654, 673, 706, 756, 813, 850, 884, 903, 908, 942, 960, 975, 1003, 1013, 1021, 1028, 1054, 1059, 1089, 1106, 1111, 1146, 1148, 1154, 1158, 1183, 1189, 1219, 1235, 1243, 1256, 1265, 1293, 1302, 1309, 1327, 1331, 1340, 1353, 1361, 1375, 1391, 1393, 1407, 1416, 1421, 1432, 1448, 1469, 1481, 1494, 1503, 1508, 1515, 1516, 1523, 1555, 1633, 2987, 2991, 2994, 3004, 3017, 3027, 3040, 3048, 3074, 3084, 3090, 3103, 3112, 3115, 3118, 3153, 3268, 3700
Zero-point energy: 8.237 eV
Entropy at 298.15 K (vibrations below 60 cm^-1 counted as 60): 503.3 J/(mol K)
Rotational constants (GHz): 1.038, 0.257, 0.239